Reaction energies, computed (isolated molecules, 298.15 K, machine-learned potential, ±3 kJ/mol):

reaction: ΔH (kJ/mol); Gibbs energy of reaction (kJ/mol)
- N#CC1CCCCC1N + ClCl ⇌ N#CC1CC(Cl)CCC1N + Cl: -130.2; -126.7
- N#CC1CCCCC1N + C ⇌ C#N + CC1CCCCC1N: 45.7; 44.5
- N#CC1CCCCC1N + ClCl ⇌ N#CC1(Cl)CCCCC1N + Cl: -117.6; -113.9
- N#CC1CCCCC1N + O ⇌ NC(=O)C1CCCCC1N: -72.2; -22.9
- NC1CCCCC1C=O + CO ⇌ COC(O)C1CCCCC1N: -59.8; -4.4
- NC1CCCCC1C=O + OO ⇌ NC1CCCCC1C(=O)O + O: -372.0; -364.6
- NC1CCCCC1C=O + NO ⇌ NC1CCCCC1C=NO + O: -48.7; -43.3
- NC1CCCCC1C=O + C ⇌ C=O + CC1CCCCC1N: 48.5; 43.3
- NC1CCCCC1C=O + ClCl ⇌ NC1C(Cl)CCCC1C=O + Cl: -131.9; -128.5
- NC1CCCCC1C=O + CN ⇌ CN=CC1CCCCC1N + O: -16.9; -10.3
- NC1CCCCC1C=O + [H][H] ⇌ NC1CCCCC1CO: -77.6; -39.5
- NC1CCCCC1C=O + C#N ⇌ N#CC(O)C1CCCCC1N: -72.5; -24.0
- NC1CCCCC1CO + ClCl ⇌ NC1CCCCC1C(O)Cl + Cl: -151.6; -148.0
- NC1CCCCC1CO + ClCl ⇌ NC1C(Cl)CCCC1CO + Cl: -134.0; -130.5
- NC1CCCCC1CO + C ⇌ CC1CCCCC1N + CO: 35.6; 25.1
- NC1CCCCC1CO ⇌ C=C1CCCCC1N + O: 42.4; -6.1
- NC1CCCCC1CO ⇌ NC1CCCCC1C=O + [H][H]: 77.6; 39.5
- NC1CCCCC1F + ClCl ⇌ NC1CC(Cl)CCC1F + Cl: -131.3; -128.4
- NC1CCCCC1F + ClCl ⇌ NC1CCC(Cl)CC1F + Cl: -129.6; -127.5
- NC1CCCCC1N + ClCl ⇌ NC1CCCCC1(N)Cl + Cl: -155.7; -151.6
- NC1CCCCC1N + ClCl ⇌ NC1CCCC(Cl)C1N + Cl: -136.5; -133.8
- NC1CCCCC1S + ClCl ⇌ NC1CCCC(Cl)C1S + Cl: -124.6; -121.5
- NC1CCCCC1S + ClCl ⇌ NC1CCCCC1(S)Cl + Cl: -128.1; -123.2